# Conformers, computed (isolated molecules, atoms numbered as in the SMILES, hydrogens last, from a machine-learned potential, ±0.1 kcal/mol)

## COC(=O)c1c(OC(F)(F)F)cccc1C(C)=O

conformer  shape                                                                                        relative energy (kcal/mol)
1          C1-O2-C3-O4 6°; O2-C3-C5-C6 -84°; C5-C6-O7-C8 117°; C6-O7-C8-F9 -48°; C14-C15-C16-C17 -11°   0.00
2          C1-O2-C3-O4 -4°; O2-C3-C5-C6 80°; C5-C6-O7-C8 -117°; C6-O7-C8-F9 -73°; C14-C15-C16-C17 15°   0.01
3          C1-O2-C3-O4 2°; O2-C3-C5-C6 72°; C5-C6-O7-C8 -117°; C6-O7-C8-F9 167°; C14-C15-C16-C17 -156°  0.92
4          C1-O2-C3-O4 -1°; O2-C3-C5-C6 58°; C5-C6-O7-C8 95°; C6-O7-C8-F9 -180°; C14-C15-C16-C17 49°    1.00
5          C1-O2-C3-O4 -1°; O2-C3-C5-C6 122°; C5-C6-O7-C8 114°; C6-O7-C8-F9 74°; C14-C15-C16-C17 142°   1.49

## OC[C@@H]1CCC[C@H](OCc2ccccc2)NCC1

conformer  shape                                                                                           relative energy (kcal/mol)
1          H19-O1-C2-C3 -66°; O1-C2-C3-C4 -177°; C6-C7-O8-C9 163°; C7-O8-C9-C10 81°; O8-C9-C10-C11 52°     0.00
2          H19-O1-C2-C3 62°; O1-C2-C3-C4 -179°; C6-C7-O8-C9 175°; C7-O8-C9-C10 -65°; O8-C9-C10-C11 139°    0.26
3          H19-O1-C2-C3 -180°; O1-C2-C3-C4 61°; C6-C7-O8-C9 170°; C7-O8-C9-C10 -178°; O8-C9-C10-C11 -166°  1.05
4          H19-O1-C2-C3 68°; O1-C2-C3-C4 58°; C6-C7-O8-C9 88°; C7-O8-C9-C10 71°; O8-C9-C10-C11 39°         2.08
5          H19-O1-C2-C3 64°; O1-C2-C3-C4 -61°; C6-C7-O8-C9 170°; C7-O8-C9-C10 -66°; O8-C9-C10-C11 -51°     2.09

## C=C[C@@H](OC(=O)COC(C)=O)C(F)F

conformer  shape                                                                                    relative energy (kcal/mol)
1          C1-C2-C3-O4 127°; C2-C3-O4-C5 -156°; C3-O4-C5-O6 1°; O4-C5-C7-O8 168°; C5-C7-O8-C9 -68°  0.00
2          C1-C2-C3-O4 127°; C2-C3-O4-C5 -148°; C3-O4-C5-O6 10°; O4-C5-C7-O8 26°; C5-C7-O8-C9 60°   0.11
3          C1-C2-C3-O4 3°; C2-C3-O4-C5 -155°; C3-O4-C5-O6 1°; O4-C5-C7-O8 168°; C5-C7-O8-C9 -68°    0.29
4          C1-C2-C3-O4 116°; C2-C3-O4-C5 -90°; C3-O4-C5-O6 -1°; O4-C5-C7-O8 -175°; C5-C7-O8-C9 72°  0.39
5          C1-C2-C3-O4 114°; C2-C3-O4-C5 -87°; C3-O4-C5-O6 3°; O4-C5-C7-O8 21°; C5-C7-O8-C9 67°     1.44

## CN(CS(=O)(=O)[C@@H]1c2ccnc(F)c2[C@@H](F)[C@H]1Cl)B(O)O

conformer  shape                                                                                                                           relative energy (kcal/mol)
1          C1-N2-C3-S4 -78°; N2-C3-S4-O5 -178°; C3-S4-C7-C8 63°; C1-N2-B19-O20 4°; N2-B19-O20-H32 174°                                     0.00
2          C1-N2-C3-S4 112°; N2-C3-S4-O5 -173°; C3-S4-C7-C8 61°; C1-N2-B19-O20 -176°; N2-B19-O20-H32 22°; hydrogen bond O20-H···O6 1.90 Å  0.31
3          C1-N2-C3-S4 -80°; N2-C3-S4-O5 -28°; C3-S4-C7-C8 -173°; C1-N2-B19-O20 178°; N2-B19-O20-H32 -176°                                 1.27
4          C1-N2-C3-S4 -81°; N2-C3-S4-O5 -178°; C3-S4-C7-C8 -100°; C1-N2-B19-O20 -1°; N2-B19-O20-H32 176°                                  1.90
5          C1-N2-C3-S4 -74°; N2-C3-S4-O5 -42°; C3-S4-C7-C8 -61°; C1-N2-B19-O20 177°; N2-B19-O20-H32 -177°                                  3.40